Isomers (computed, isolated molecules, 298.15 K, machine-learned potential, ±0.7 kJ/mol)

C3H4FNO2:

isomer: ΔH relative to the lowest isomer listed (kJ/mol)
- NC(=O)[C@@H]1O[C@H]1F: 0.0
- NC(=O)[C@@H]1O[C@@H]1F: 1.1

C4H7N3:

- CC/C=C\N=[N+]=[N-]: 0.0
- CC/C=C/N=[N+]=[N-]: 1.3